Computed geometry (gas phase, Å, at the energy minimum)

21
C8H8N2O3
N -2.7197 -2.8875 1.2796
O 1.0937 1.4782 -1.0474
H 4.0888 1.5842 -2.3657
C 2.3338 0.9788 -1.3490
H -2.2409 -3.1330 0.4323
H -3.3463 -3.5223 1.7359
C -1.1942 0.4289 1.5723
N -0.9997 -1.3311 -0.0495
H 0.2751 -1.0019 -1.6385
C -0.1344 -0.5852 -0.7295
C 0.2435 0.6818 -0.2993
O 2.7150 -0.0982 -0.9945
C -0.2895 1.2057 0.8640
H -1.6545 0.7651 2.4885
H -0.0003 2.1931 1.1929
C 3.0980 1.9735 -2.1636
O -3.0022 -1.2932 2.8734
H 3.1637 2.9165 -1.6261
C -2.4866 -1.6847 1.8413
H 2.5696 2.1604 -3.0962
C -1.5129 -0.8290 1.0792

Structure: CC(=O)Oc1ccc(C(N)=O)nc1

18
C8H9N
C -1.7277 0.4876 -0.6311
H 2.7817 -2.0185 -0.0373
H 3.9151 -1.4145 1.2839
H -1.8314 2.0363 0.8511
C 0.8011 -0.0959 0.4857
C 0.0073 0.9390 0.9831
H -1.3135 -1.1444 -1.9652
C 2.1068 -0.3573 1.0980
C 2.9767 -1.3148 0.7597
C -1.2361 1.2311 0.4404
H -3.1200 0.4445 -2.1056
C 0.2959 -0.8356 -0.5895
H 2.3714 0.3110 1.9105
H 0.8779 -1.6446 -1.0084
H 0.3718 1.5292 1.8141
C -0.9427 -0.5535 -1.1377
N -3.0010 0.7309 -1.1484
H -3.3333 1.6696 -1.0034

Structure: C=Cc1ccc(N)cc1

41
C16H19N3O2S
S 1.1417 0.9486 -1.6343
C 2.8298 0.0688 0.3003
H 0.1197 3.1520 1.4941
C -1.7823 -0.6964 -3.8920
C -2.4550 2.2400 3.2713
H -3.6845 0.1656 -1.2101
H 1.4666 -2.9773 0.5043
C 3.5182 -2.3377 0.5897
H 4.1632 -0.6778 1.8195
C -2.9025 -0.5542 -3.0828
C -1.5827 0.5262 -1.3839
C -0.5527 -0.2348 -3.4389
N -1.7997 3.0359 4.0823
H 2.4853 -1.1387 2.0442
H -4.0908 1.9834 4.4170
N -3.5923 1.5853 3.6412
H 2.6425 -1.5516 -1.9315
O -0.6633 3.4524 3.3560
O -3.4271 0.8577 0.8799
C -1.7908 2.1058 2.0067
H -4.1448 1.2611 2.8634
C 2.2867 -2.7808 -0.1925
H -3.8633 -0.9146 -3.4218
H -0.4876 1.5712 -0.0445
H 2.4837 -3.7147 -0.7199
H -1.8609 -1.1653 -4.8619
H 3.8001 -3.0993 1.3176
H 0.7623 -0.5104 0.2224
C -0.4367 0.3677 -2.1893
C -0.6932 2.8929 2.1529
H 0.9583 -2.0200 -1.7266
C -2.2966 1.3259 0.8673
C 1.5982 -0.3886 -0.4733
H 4.3607 -2.2277 -0.0995
C 3.2679 -1.0074 1.2913
C -2.8155 0.0532 -1.8358
H 0.3355 -0.3404 -4.0456
N -1.4126 1.1793 -0.1593
H 2.6209 1.0057 0.8200
H 3.6395 0.2665 -0.4090
C 1.8542 -1.7073 -1.1889

Structure: Nc1nocc1C(=O)Nc1ccccc1SC1CCCCC1